# Geometry and vibrations of N#Cc1ccc([C@](O)(C#N)Cc2cccs2)cc1, C14H10N2OS, calculated (isolated molecules, Å, at the energy minimum)

28
C14H10N2OS
N 4.151 -1.696 -3.225
C 3.140 -1.469 -2.709
C 1.887 -1.193 -2.068
C 1.138 -2.241 -1.529
C -0.071 -1.972 -0.907
C -0.541 -0.662 -0.822
C -1.822 -0.406 -0.047
O -2.771 -1.439 -0.226
C -2.422 0.887 -0.449
N -2.908 1.888 -0.763
C -1.546 -0.382 1.472
C -0.492 0.599 1.871
C -0.611 1.955 2.023
C 0.622 2.585 2.342
C 1.655 1.695 2.428
S 1.133 0.096 2.121
C 0.207 0.380 -1.365
C 1.419 0.118 -1.987
H 1.507 -3.254 -1.599
H -0.655 -2.777 -0.486
H -3.002 -1.487 -1.158
H -1.257 -1.399 1.739
H -2.488 -0.162 1.974
H -1.547 2.480 1.903
H 0.736 3.645 2.506
H 2.686 1.892 2.666
H -0.151 1.398 -1.298
H 2.004 0.923 -2.407

Harmonic vibrations (cm^-1): 26, 38, 48, 80, 84, 109, 144, 152, 170, 240, 260, 291, 303, 341, 353, 374, 406, 447, 480, 498, 549, 555, 565, 574, 593, 640, 653, 658, 713, 734, 757, 765, 788, 849, 858, 863, 872, 881, 922, 981, 996, 1009, 1036, 1041, 1068, 1095, 1103, 1136, 1177, 1200, 1209, 1224, 1271, 1306, 1319, 1335, 1342, 1363, 1397, 1438, 1476, 1483, 1545, 1578, 1612, 1660, 2283, 2286, 3063, 3118, 3195, 3199, 3210, 3213, 3214, 3227, 3256, 3810
Zero-point energy: 128.8 kcal/mol
Entropy at 298.15 K (vibrations below 60 cm^-1 counted as 60): 534.8 J/(mol K)
Rotational constants (GHz): 0.530, 0.320, 0.247